Geometry of CS[C@H]1N[C@@H](C#Cc2nnon2)C[C@@H]1[Si](C)(C)C, C11H18N4OSSi, calculated (gas phase, Å, at the energy minimum)

36
C11H18N4OSSi
C 1.8236 -1.5194 2.5037
S 2.1573 -0.5661 1.0140
C 0.6696 -0.9983 0.0207
N -0.6109 -0.7686 0.6493
C -0.8857 0.6757 0.6262
C -0.5807 1.3256 1.9038
C -0.3471 1.8145 2.9829
C -0.0254 2.3735 4.2398
N -0.1639 3.7202 4.5503
N 0.2123 3.8697 5.7336
O 0.6058 2.6238 6.2275
N 0.4423 1.6994 5.2549
C -0.0164 1.2187 -0.5383
C 0.6159 -0.0427 -1.1695
Si -0.3748 -0.6966 -2.6441
C 0.1404 -2.4537 -3.0120
C -2.2109 -0.6262 -2.3094
C 0.0337 0.4076 -4.0961
H 2.7188 -1.4734 3.1186
H 1.6195 -2.5616 2.2611
H 0.9975 -1.0924 3.0709
H 0.7579 -2.0507 -0.2481
H -0.6899 -1.1658 1.5751
H -1.9469 0.8280 0.4219
H 0.7500 1.8816 -0.1435
H -0.6255 1.7896 -1.2383
H 1.6256 0.1762 -1.5277
H -0.3197 -2.8037 -3.9373
H -0.1647 -3.1337 -2.2154
H 1.2226 -2.5346 -3.1275
H -2.7670 -0.9764 -3.1810
H -2.4742 -1.2520 -1.4572
H -2.5443 0.3917 -2.0987
H 1.0926 0.3483 -4.3519
H -0.5395 0.1199 -4.9788
H -0.1980 1.4519 -3.8794

Rotational constants (GHz): 0.772, 0.150, 0.137